Computed bond strengths (gas phase, 298.15 K, ±2 kJ/mol)

**CCOc1ccoc1**

| bond | radicals formed | bond dissociation enthalpy (kJ/mol) |
| --- | --- | --- |
| C-O | [CH2]C (ethyl radical) + [O]c1ccoc1 | 260.9 |
| C-C | [CH3] (methyl radical) + [CH2]Oc1ccoc1 | 374.5 |
| C-H | C[CH]Oc1ccoc1 + [H] (hydrogen atom) | 404.8 |
| C-H | [CH2]COc1ccoc1 + [H] (hydrogen atom) | 430.1 |
| C-O | CC[O] + [c]1ccoc1 | 440.6 |
| C-H | CCOc1c[c]oc1 + [H] (hydrogen atom) | 499.4 |
| C-H | CCOc1[c]occ1 + [H] (hydrogen atom) | 505.0 |
| C-H | CCOc1[c]coc1 + [H] (hydrogen atom) | 506.4 |

**CCOc1ccsn1**

| bond | radicals formed | bond dissociation enthalpy (kJ/mol) |
| --- | --- | --- |
| C-O | [CH2]C (ethyl radical) + [O]c1ccsn1 | 299.1 |
| C-C | [CH3] (methyl radical) + [CH2]Oc1ccsn1 | 376.8 |
| C-H | C[CH]Oc1ccsn1 + [H] (hydrogen atom) | 408.0 |
| C-H | [CH2]COc1ccsn1 + [H] (hydrogen atom) | 430.0 |
| C-O | CC[O] + [c]1ccsn1 | 441.0 |
| C-H | CCOc1c[c]sn1 + [H] (hydrogen atom) | 488.8 |
| C-H | CCOc1[c]csn1 + [H] (hydrogen atom) | 492.0 |

**CCOc1cnc(N)s1**

| bond | radicals formed | bond dissociation enthalpy (kJ/mol) |
| --- | --- | --- |
| C-O | [CH2]C (ethyl radical) + Nc1ncc([O])s1 | 192.4 |
| N-H | CCOc1cnc([NH])s1 + [H] (hydrogen atom) | 346.3 |
| C-C | [CH3] (methyl radical) + [CH2]Oc1cnc(N)s1 | 375.0 |
| C-H | C[CH]Oc1cnc(N)s1 + [H] (hydrogen atom) | 404.2 |
| C-O | CC[O] + Nc1nc[c]s1 | 427.2 |
| C-H | [CH2]COc1cnc(N)s1 + [H] (hydrogen atom) | 432.1 |
| C-N | CCOc1cn[c]s1 + [NH2] (amino radical) | 433.0 |
| C-H | CCOc1[c]nc(N)s1 + [H] (hydrogen atom) | 480.4 |

**CCOc1cnc(O)s1**

| bond | radicals formed | bond dissociation enthalpy (kJ/mol) |
| --- | --- | --- |
| C-O | [CH2]C (ethyl radical) + [O]c1cnc(O)s1 | 206.3 |
| O-H | CCOc1cnc([O])s1 + [H] (hydrogen atom) | 305.1 |
| C-C | [CH3] (methyl radical) + [CH2]Oc1cnc(O)s1 | 376.5 |
| C-H | C[CH]Oc1cnc(O)s1 + [H] (hydrogen atom) | 406.7 |
| C-O | CC[O] + Oc1nc[c]s1 | 429.7 |
| C-H | [CH2]COc1cnc(O)s1 + [H] (hydrogen atom) | 430.8 |
| C-O | CCOc1cn[c]s1 + [OH] (hydroxyl radical) | 466.9 |
| C-H | CCOc1[c]nc(O)s1 + [H] (hydrogen atom) | 482.6 |

**CCOc1cnc(S)o1**

| bond | radicals formed | bond dissociation enthalpy (kJ/mol) |
| --- | --- | --- |
| C-O | [CH2]C (ethyl radical) + [O]c1cnc(S)o1 | 194.5 |
| S-H | CCOc1cnc([S])o1 + [H] (hydrogen atom) | 311.6 |
| C-C | [CH3] (methyl radical) + [CH2]Oc1cnc(S)o1 | 380.5 |
| C-S | CCOc1cn[c]o1 + [SH] (sulfanyl radical) | 390.1 |
| C-H | C[CH]Oc1cnc(S)o1 + [H] (hydrogen atom) | 409.2 |
| C-H | [CH2]COc1cnc(S)o1 + [H] (hydrogen atom) | 431.2 |
| C-O | CC[O] + Sc1nc[c]o1 | 460.4 |
| C-H | CCOc1[c]nc(S)o1 + [H] (hydrogen atom) | 503.0 |

**CCOc1cnc[nH]1**

| bond | radicals formed | bond dissociation enthalpy (kJ/mol) |
| --- | --- | --- |
| C-O | [CH2]C (ethyl radical) + [O]c1cnc[nH]1 | 214.9 |
| N-H | CCOC1=CN=C[N]1 + [H] (hydrogen atom) | 343.0 |
| C-C | [CH3] (methyl radical) + [CH2]Oc1cnc[nH]1 | 377.1 |
| C-H | C[CH]Oc1cnc[nH]1 + [H] (hydrogen atom) | 407.3 |
| C-H | [CH2]COc1cnc[nH]1 + [H] (hydrogen atom) | 430.3 |
| C-O | CC[O] + [c]1cnc[nH]1 | 448.0 |
| C-H | CCOc1cn[c][nH]1 + [H] (hydrogen atom) | 485.8 |
| C-H | CCOc1[c]nc[nH]1 + [H] (hydrogen atom) | 494.0 |

**CCOc1cncnc1**

| bond | radicals formed | bond dissociation enthalpy (kJ/mol) |
| --- | --- | --- |
| C-O | [CH2]C (ethyl radical) + [O]c1cncnc1 | 291.7 |
| C-C | [CH3] (methyl radical) + [CH2]Oc1cncnc1 | 375.4 |
| C-H | C[CH]Oc1cncnc1 + [H] (hydrogen atom) | 404.5 |
| C-O | CC[O] + [c]1cncnc1 | 427.7 |
| C-H | [CH2]COc1cncnc1 + [H] (hydrogen atom) | 431.1 |
| C-H | CCOc1[c]ncnc1 + [H] (hydrogen atom) | 439.6 |
| C-H | CCOc1cn[c]nc1 + [H] (hydrogen atom) | 460.2 |

**CCOc1cncnn1**

| bond | radicals formed | bond dissociation enthalpy (kJ/mol) |
| --- | --- | --- |
| C-O | [CH2]C (ethyl radical) + [O]c1cncnn1 | 334.7 |
| C-C | [CH3] (methyl radical) + [CH2]Oc1cncnn1 | 379.1 |
| C-H | C[CH]Oc1cncnn1 + [H] (hydrogen atom) | 409.7 |
| C-H | [CH2]COc1cncnn1 + [H] (hydrogen atom) | 431.2 |
| C-H | CCOc1[c]ncnn1 + [H] (hydrogen atom) | 440.7 |
| C-O | CC[O] + [c]1cncnn1 | 441.8 |
| C-H | CCOc1cn[c]nn1 + [H] (hydrogen atom) | 466.7 |